Enthalpies of isomers, computed (gas phase, 298.15 K)

C10H19NOS (±0.6 kcal/mol)

isomer: relative enthalpy (kcal/mol)
N[C@H]1CCC[C@H]2CC[C@@H](CO)S[C@@H]21: 0.0
CS[C@H]1CCN(C(C)(C)C)C(=O)C1: 0.0
OCC[C@]12CCCN[C@@H]1CSCC2: 10.0
OCC[C@]12CCC[C@H]1CCNCS2: 20.1
CO[C@H]1SCCN[C@@H]2CCCC[C@H]21: 21.0
C/C=C/[C@H]1CCO[C@@]1(SC)N(C)C: 38.7

C9H8N6O2S (±0.3 kcal/mol)

Cc1ccc(NC(=O)c2snnc2/C=N/O)nn1: 0.0
Cc1ccc(NC(=O)c2snnc2/C=N\O)nn1: 5.3